**Isomers (calculated, gas phase, 298.15 K)**

**C9H9F3 (±2 kJ/mol)**

isomer	enthalpy above the lowest of these (kJ/mol)
C#CC/C(=C\C(F)(F)F)C1CC1	334
C=C[C@H]1C=C[C@@H](C(F)(F)F)C=C1	158
FC(F)(F)C1=C[C@@H]2C=CC[C@H]1C2	119
FC(F)(F)CCc1ccccc1	0

**C12H11ClF3N3O3S (±1.4 kJ/mol)**

isomer	enthalpy above the lowest of these (kJ/mol)
N#C[C@@]1(O)CC[C@H](Cl)[C@H]1NS(=O)(=O)c1cccc(C(F)(F)F)n1	13
N#C[C@@]1(O)CC[C@@H](Cl)[C@H]1NS(=O)(=O)c1cccc(C(F)(F)F)n1	7
N#C[C@@]1(O)CC[C@@H](Cl)[C@@H]1NS(=O)(=O)c1cccc(C(F)(F)F)n1	3
N#C[C@@]1(O)CC[C@H](Cl)[C@@H]1NS(=O)(=O)c1cccc(C(F)(F)F)n1	0

**C6H14BCl (±1.5 kJ/mol)**

isomer	enthalpy above the lowest of these (kJ/mol)
CC(C)(C)BCCCl	15
CC(C)(C)CBCCl	0

**C6H10ClNO (±0.8 kJ/mol)**

isomer	enthalpy above the lowest of these (kJ/mol)
C=C[C@@H](N)O/C=C\CCl	0
C=C[C@@H](N)O/C=C/CCl	0